# Calculated reaction enthalpies from bond strengths (isolated molecules, 298.15 K, bond dissociation enthalpies in kJ/mol, ±2 kJ/mol)

C#Cc1cccc(NCC=O)c1 + methane, C -> Cc1cccc(NCC=O)c1 + acetylene, C#C: ΔH 34.5 kJ/mol
  broken: C-C in C#Cc1cccc(NCC=O)c1 584.5, C-H in methane, C 438.0
  formed: C-C in Cc1cccc(NCC=O)c1 430.8, C-H in acetylene, C#C 557.2